Calculated electron affinities of radicals (isolated molecules, 298.15 K, ±0.02 eV):

radical: anion, electron affinity (eV)
CC#CC1=NC=N[N]1: CC#Cc1ncn[n-]1, 3.341
[CH2]C(=O)C=CCOO: [CH2-]C(=O)C=CCOO, 2.631
CC(=O)C=CCO[O]: CC(=O)C=CCO[O-], 1.798
CCc1nccc([S])n1: CCc1nccc([S-])n1, 3.063
Cc1ccncc1C[NH]: Cc1ccncc1C[NH-], 1.255
[CH2]C(=O)SCO: [CH2-]C(=O)SCO, 2.475
[O]N=Cc1cnnnc1: [O-]N=Cc1cnnnc1, 2.763
[NH]COCN: [NH-]COCN, 1.479